Conformers, calculated (gas phase, atoms numbered as in the SMILES, hydrogens last, ±0.4 kJ/mol)

**O=CN(COc1ccccc1)CB(O)O**

conformer	shape	relative energy (kJ/mol)
1	O1-C2-N3-C4 -176°; C2-N3-C4-O5 103°; N3-C4-O5-C6 -66°; C4-O5-C6-C7 113°; C2-N3-C12-B13 69°; hydrogen bond O14-H···O1 1.82 Å	0.0
2	O1-C2-N3-C4 167°; C2-N3-C4-O5 -87°; N3-C4-O5-C6 -174°; C4-O5-C6-C7 -5°; C2-N3-C12-B13 -62°	15.1
3	O1-C2-N3-C4 -173°; C2-N3-C4-O5 -127°; N3-C4-O5-C6 72°; C4-O5-C6-C7 9°; C2-N3-C12-B13 -72°; hydrogen bond O15-H···O1 1.89 Å	16.6
4	O1-C2-N3-C4 7°; C2-N3-C4-O5 102°; N3-C4-O5-C6 174°; C4-O5-C6-C7 -176°; C2-N3-C12-B13 -97°	34.6

**O=CN(COc1ccccc1)CC(F)(F)F**

conformer	shape	relative energy (kJ/mol)
1	O1-C2-N3-C4 -3°; C2-N3-C4-O5 -123°; N3-C4-O5-C6 71°; C4-O5-C6-C7 10°; C2-N3-C12-C13 -94°	0.0
2	O1-C2-N3-C4 -170°; C2-N3-C4-O5 91°; N3-C4-O5-C6 175°; C4-O5-C6-C7 4°; C2-N3-C12-C13 106°	3.7
3	O1-C2-N3-C4 -7°; C2-N3-C4-O5 127°; N3-C4-O5-C6 -75°; C4-O5-C6-C7 176°; C2-N3-C12-C13 -84°	7.7
4	O1-C2-N3-C4 6°; C2-N3-C4-O5 105°; N3-C4-O5-C6 173°; C4-O5-C6-C7 -172°; C2-N3-C12-C13 98°	9.0
5	O1-C2-N3-C4 -177°; C2-N3-C4-O5 87°; N3-C4-O5-C6 173°; C4-O5-C6-C7 -172°; C2-N3-C12-C13 -104°	11.1

**O=CN(COc1ccccc1)CC(F)F**

conformer	shape	relative energy (kJ/mol)
1	O1-C2-N3-C4 1°; C2-N3-C4-O5 -124°; N3-C4-O5-C6 75°; C4-O5-C6-C7 -176°; C2-N3-C12-C13 89°	0.0
2	O1-C2-N3-C4 177°; C2-N3-C4-O5 -99°; N3-C4-O5-C6 -173°; C4-O5-C6-C7 -8°; C2-N3-C12-C13 -89°	2.6
3	O1-C2-N3-C4 -179°; C2-N3-C4-O5 -116°; N3-C4-O5-C6 65°; C4-O5-C6-C7 -151°; C2-N3-C12-C13 -84°	2.8
4	O1-C2-N3-C4 178°; C2-N3-C4-O5 -83°; N3-C4-O5-C6 -67°; C4-O5-C6-C7 -73°; C2-N3-C12-C13 -84°	5.8

**O=CN(COc1ccccc1)COC(F)(F)F**

conformer	shape	relative energy (kJ/mol)
1	O1-C2-N3-C4 -4°; C2-N3-C4-O5 127°; N3-C4-O5-C6 -72°; C4-O5-C6-C7 172°; C2-N3-C12-O13 96°	0.0
2	O1-C2-N3-C4 180°; C2-N3-C4-O5 -104°; N3-C4-O5-C6 -172°; C4-O5-C6-C7 -8°; C2-N3-C12-O13 -107°	8.3
3	O1-C2-N3-C4 -177°; C2-N3-C4-O5 -121°; N3-C4-O5-C6 65°; C4-O5-C6-C7 -155°; C2-N3-C12-O13 -101°	8.7
4	O1-C2-N3-C4 178°; C2-N3-C4-O5 118°; N3-C4-O5-C6 -63°; C4-O5-C6-C7 -34°; C2-N3-C12-O13 104°	8.7
5	O1-C2-N3-C4 0°; C2-N3-C4-O5 -107°; N3-C4-O5-C6 -178°; C4-O5-C6-C7 -3°; C2-N3-C12-O13 -102°	8.8